**Conformers of O=[N+]([O-])[C@@H]1CC[C@H](Oc2ccccc2)CC1, computed (isolated molecules, atoms numbered as in the SMILES, hydrogens last, ±0.1 kcal/mol)**

conformer: shape, ΔE (kcal/mol)
- 1: O1-N2-C4-C5 64°; C6-C7-O8-C9 73°; C7-O8-C9-C10 10°; N2 on C4 equatorial; O8 on C7 axial, 0.00
- 2: O1-N2-C4-C5 -41°; C6-C7-O8-C9 78°; C7-O8-C9-C10 -178°; N2 on C4 axial; O8 on C7 equatorial, 1.02
- 3: O1-N2-C4-C5 162°; C6-C7-O8-C9 77°; C7-O8-C9-C10 -175°; N2 on C4 axial; O8 on C7 equatorial, 1.02
- 4: O1-N2-C4-C5 -117°; C6-C7-O8-C9 161°; C7-O8-C9-C10 180°; N2 on C4 axial; O8 on C7 equatorial, 2.26
- 5: O1-N2-C4-C5 -117°; C6-C7-O8-C9 -66°; C7-O8-C9-C10 180°; N2 on C4 axial; O8 on C7 equatorial, 5.49